Relaxed molecules: computed positions (Å); atoms in no particular order

H1: at (-0.411, 0.214, 3.336)
H2: at (-1.020, -0.588, -2.288)
H3: at (-0.575, -0.185, -0.139)
C4: at (1.200, 0.201, 1.876)
H5: at (-0.232, -1.373, -4.471)
F6: at (-1.420, 2.044, 0.905)
C7: at (0.024, -0.396, 2.550)
H8: at (2.265, 0.952, 0.241)
C9: at (1.338, 0.518, 0.589)
C10: at (0.030, -0.619, -2.553)
H11: at (1.528, -1.039, -3.962)
F12: at (-2.320, 1.314, -0.899)
O13: at (-0.941, -1.100, 1.773)
C14: at (0.475, -1.034, -3.731)
H15: at (0.608, -2.488, 2.198)
O16: at (-0.126, 1.704, -0.877)
C17: at (-0.124, -1.850, 2.676)
H18: at (-0.647, -2.261, 3.528)
F19: at (-1.549, 3.325, -0.826)
C20: at (0.297, 0.373, -0.468)
H21: at (2.028, 0.413, 2.543)
O22: at (0.898, -0.213, -1.571)
C23: at (-1.327, 2.085, -0.431)

Bonds of each atom but hydrogen, with their lengths:
C4: C7 1.481, C9 1.333, H21 1.084
F6: C23 1.340
C7: H1 1.086, C4 1.481, O13 1.425, C17 1.467
C9: C4 1.333, H8 1.081, C20 1.491
C10: H2 1.083, C14 1.326, O22 1.372
F12: C23 1.341
O13: C7 1.425, C17 1.430
C14: H5 1.078, C10 1.326, H11 1.078
O16: C20 1.455, C23 1.337
C17: C7 1.467, O13 1.430, H15 1.082, H18 1.081
F19: C23 1.320
C20: H3 1.086, C9 1.491, O16 1.455, O22 1.386
O22: C10 1.372, C20 1.386
C23: F6 1.340, F12 1.341, O16 1.337, F19 1.320

Double bonds: C4=C9, C10=C14

SMILES: C=CO[C@@H](/C=C\[C@@H]1CO1)OC(F)(F)F

Atoms in the order of the SMILES: C14, C10, O22, C20, C9, C4, C7, C17, O13, O16, C23, F12, F19, F6

---

H1: at (0.747, -0.840, -1.450)
C2: at (0.458, 0.392, 1.007)
H3: at (-0.917, -1.096, -0.970)
C4: at (-0.219, -0.342, -1.340)
H5: at (1.532, 0.231, 0.895)
H6: at (-0.555, 0.025, -2.303)
C7: at (-0.130, -0.839, 1.537)
N8: at (-0.612, -1.815, 1.927)
H9: at (0.311, 1.203, 1.715)
S10: at (-0.508, 2.308, -0.668)
C11: at (-0.110, 0.773, -0.350)

Bonds of each atom but hydrogen, with their lengths:
C2: H5 1.092, C7 1.464, H9 1.087, C11 1.520
C4: H1 1.092, H3 1.092, H6 1.084, C11 1.495
C7: C2 1.464, N8 1.156
N8: C7 1.156
S10: C11 1.617
C11: C2 1.520, C4 1.495, S10 1.617

Double bond: S10=C11
Triple bond: C7#N8

SMILES: CC(=S)CC#N

Atoms in the order of the SMILES: C4, C11, S10, C2, C7, N8